Enthalpies of isomers (computed, isolated molecules, 298.15 K):

**C7H6F3NO2 (±0.6 kcal/mol)**

| isomer | enthalpy above the lowest of these (kcal/mol) |
| --- | --- |
| N=C(COC(F)(F)F)c1ccco1 | 0.0 |
| C=C(CO/C=C/C#N)OC(F)(F)F | 20.0 |
| FC(F)(F)O[N@@]1C[C@@H]1c1ccco1 | 50.8 |

**C10H14N2O2S (±0.2 kcal/mol)**

| isomer | enthalpy above the lowest of these (kcal/mol) |
| --- | --- |
| O=S(=O)(N[C@@H]1[C@@H]2CCC[C@@H]21)c1cc[nH]c1 | 0.0 |
| O=S(=O)(N[C@H]1[C@@H]2CCC[C@@H]21)c1cc[nH]c1 | 1.4 |

**C16H17N3O2S2 (±0.3 kcal/mol)**

| isomer | enthalpy above the lowest of these (kcal/mol) |
| --- | --- |
| O=C(Nc1ncsn1)c1cccc(S[C@@]23CCC[C@@H]2COC3)c1 | 0.0 |
| O=C(Nc1ncsn1)c1cccc(S[C@@]23CCC[C@H]2COC3)c1 | 12.3 |